Computed electron affinities of radicals (isolated molecules, 298.15 K, from a machine-learned potential, ±0.5 kcal/mol)

{"radical": "CCNC(=O)[C](N)OC", "anion": "CCNC(=O)[C-](N)OC", "electron_affinity_kcal_per_mol": 18.6}
{"radical": "CCNC(=O)[C](N)O", "anion": "CCNC(=O)[C-](N)O", "electron_affinity_kcal_per_mol": 19.9}
{"radical": "CCNC(=O)[C](N)CN", "anion": "CCNC(=O)[C-](N)CN", "electron_affinity_kcal_per_mol": 21.3}
{"radical": "CCNC(=O)[C](N)CC", "anion": "CCNC(=O)[C-](N)CC", "electron_affinity_kcal_per_mol": 21.4}
{"radical": "CCNC(=O)[C](N)Oc1ccccc1", "anion": "CCNC(=O)[C-](N)Oc1ccccc1", "electron_affinity_kcal_per_mol": 26.7}
{"radical": "CCNC(=O)[C](N)SC", "anion": "CCNC(=O)[C-](N)SC", "electron_affinity_kcal_per_mol": 28.2}
{"radical": "CCNC(=O)[C](N)OC(C)=O", "anion": "CCNC(=O)[C-](N)OC(C)=O", "electron_affinity_kcal_per_mol": 31.0}
{"radical": "CCNC(=O)[C](N)CO", "anion": "CCNC(=O)[C-](N)CO", "electron_affinity_kcal_per_mol": 31.0}
{"radical": "CCNC(=O)C([NH])CC", "anion": "CCNC(=O)C([NH-])CC", "electron_affinity_kcal_per_mol": 36.1}
{"radical": "CCNC(=O)C([NH])CN", "anion": "CCNC(=O)C([NH-])CN", "electron_affinity_kcal_per_mol": 37.3}
{"radical": "CCNC(=O)C([NH])O", "anion": "CCNC(=O)C([NH-])O", "electron_affinity_kcal_per_mol": 39.6}
{"radical": "CCNC(=O)C([NH])OC", "anion": "CCNC(=O)C([NH-])OC", "electron_affinity_kcal_per_mol": 41.3}
{"radical": "[CH2]C(=O)OC(N)C(=O)NCC", "anion": "[CH2-]C(=O)OC(N)C(=O)NCC", "electron_affinity_kcal_per_mol": 54.0}
{"radical": "CCNC(=O)C(N)[O]", "anion": "CCNC(=O)C(N)[O-]", "electron_affinity_kcal_per_mol": 60.5}
{"radical": "CC[N]C(=O)C(N)CC", "anion": "CC[N-]C(=O)C(N)CC", "electron_affinity_kcal_per_mol": 65.2}
{"radical": "CC[N]C(=O)C(N)CN", "anion": "CC[N-]C(=O)C(N)CN", "electron_affinity_kcal_per_mol": 67.8}
{"radical": "CC[N]C(=O)C(N)OC", "anion": "CC[N-]C(=O)C(N)OC", "electron_affinity_kcal_per_mol": 68.0}
{"radical": "CC[N]C(=O)C(N)SC", "anion": "CC[N-]C(=O)C(N)SC", "electron_affinity_kcal_per_mol": 68.4}
{"radical": "CC[N]C(=O)C(N)O", "anion": "CC[N-]C(=O)C(N)O", "electron_affinity_kcal_per_mol": 71.6}
{"radical": "CC[N]C(=O)C(N)Oc1ccccc1", "anion": "CC[N-]C(=O)C(N)Oc1ccccc1", "electron_affinity_kcal_per_mol": 71.8}
{"radical": "CC[N]C(=O)C(N)OC(C)=O", "anion": "CC[N-]C(=O)C(N)OC(C)=O", "electron_affinity_kcal_per_mol": 72.9}
{"radical": "CC[N]C(=O)C(N)CO", "anion": "CC[N-]C(=O)C(N)CO", "electron_affinity_kcal_per_mol": 74.1}